**Deprotonation enthalpies, calculated (isolated molecules, 298.15 K, ±0.5 kcal/mol)**

CSCCCCCS(C)(=O)=O

ion formed	atom	deprotonation enthalpy (kcal/mol)
[CH2-]S(=O)(=O)CCCCCSC	C	362.9
CSCCCC[CH-]S(C)(=O)=O	C	367.9

CSCCCCC[N+](=O)[O-]

ion formed	atom	deprotonation enthalpy (kcal/mol)
CSCCCC[CH-][N+](=O)[O-]	C	349.0